Distorted molecules, calculated positions (Å), displacements from the relaxed shape (Å), forces (eV/Å, ±0.009) and work on the way back, half of force times distance (eV). Atoms in the order of the SMILES, hydrogens last

COP(=O)(C[C@@H](O)CC#N)OC:

atom x y z dx dy dz Fx Fy Fz work
C1 -1.536 1.584 2.351 -0.105 -0.025 0.001 3.531 -0.570 0.953 0.178
O2 -1.615 1.145 0.931 0.053 -0.022 -0.074 -3.434 0.944 3.828 0.243
P3 -0.416 0.944 0.033 0.011 0.069 -0.036 -0.065 8.185 -0.233 -0.286
O4 0.605 1.969 0.265 -0.104 0.187 -0.030 1.334 0.361 0.265 0.040
C5 0.116 -0.488 0.234 0.104 0.362 -0.019 1.498 -18.113 2.641 3.226
C6 1.492 -1.221 -0.285 0.095 -0.096 0.054 -2.753 2.278 -7.560 0.444
O7 2.407 -0.512 0.286 0.001 -0.074 -0.074 3.806 5.895 2.263 0.300
C8 1.984 -2.743 -0.284 0.212 -0.142 -0.058 -21.467 6.138 6.154 2.890
C9 0.792 -3.456 -0.984 -0.059 0.003 -0.016 2.450 -0.712 0.177 0.075
N10 0.130 -4.192 -1.599 0.032 -0.084 -0.043 0.060 0.836 0.524 0.045
O11 -1.009 1.015 -1.352 0.059 0.109 0.012 -0.181 -1.688 -1.925 0.109
C12 -1.376 2.227 -1.908 0.024 0.049 0.037 -7.430 -3.949 -2.311 0.229
H13 -1.093 0.703 3.029 -0.066 -0.091 0.080 -1.147 1.732 -1.678 0.108
H14 -2.414 1.993 2.849 -0.019 0.085 0.102 -0.608 -0.608 -1.100 0.076
H15 -0.767 2.435 2.438 -0.028 -0.010 0.085 -0.954 -1.364 -0.483 0.000
H16 0.241 -1.029 1.284 0.209 0.051 -0.037 -0.996 2.329 -1.221 0.022
H17 -0.843 -1.544 -0.184 -0.087 -0.081 0.037 2.148 3.334 0.914 0.212
H18 1.255 -1.053 -1.510 -0.139 -0.206 -0.111 1.319 0.109 2.277 0.229
H19 2.206 0.598 0.408 0.059 0.101 0.019 0.141 -4.402 -0.833 0.226
H20 2.774 -3.003 -0.466 -0.007 -0.267 0.142 15.120 -4.277 -3.863 -0.244
H21 1.666 -2.711 0.800 -0.104 0.181 -0.024 1.206 -1.929 -0.393 0.233
H22 -0.664 2.872 -1.949 -0.131 0.038 -0.021 4.433 3.976 -0.422 0.210
H23 -2.262 2.550 -1.365 -0.039 -0.080 0.032 0.241 0.716 0.343 0.028
H24 -1.904 1.950 -2.933 -0.203 -0.026 0.034 1.750 0.777 1.683 0.159

Sum of the work: 8.751 eV. Energy above the relaxed shape: 8.903 eV

COC/C=C\N(C)CCN:

atom x y z dx dy dz Fx Fy Fz work
C1 -0.190 -2.791 2.689 0.013 0.052 0.037 -2.228 -2.676 -3.606 0.151
O2 0.518 -2.351 1.515 0.019 0.015 -0.014 -0.566 0.041 1.564 0.016
C3 0.852 -0.982 1.712 0.028 0.004 0.030 0.224 -0.332 -1.346 0.018
C4 1.603 -0.521 0.492 -0.020 -0.025 -0.031 2.072 0.365 1.081 0.042
C5 1.158 -0.013 -0.675 -0.026 0.007 -0.014 -3.162 -1.443 1.879 -0.023
N6 -0.179 0.020 -1.199 -0.104 -0.040 -0.001 5.751 2.616 -2.472 0.350
C7 -1.306 -0.394 -0.571 -0.067 0.070 -0.051 0.733 -3.281 3.275 0.223
C8 -0.346 1.036 -2.231 -0.020 -0.008 -0.001 -0.548 1.161 1.735 0.000
C9 -0.797 2.472 -1.676 -0.011 0.075 0.011 4.815 -4.431 1.747 0.183
N10 0.145 3.086 -0.764 -0.016 0.018 0.044 3.370 0.559 -0.860 0.041
H11 -0.426 -3.891 2.420 -0.011 0.004 -0.063 0.409 1.628 0.887 0.027
H12 -1.180 -2.316 2.853 -0.032 -0.012 0.064 0.547 0.221 -0.375 0.022
H13 0.357 -2.721 3.551 -0.032 0.017 -0.015 1.654 0.167 2.099 0.041
H14 -0.072 -0.442 1.773 0.029 -0.028 -0.041 -0.583 0.543 0.341 0.023
H15 1.398 -0.870 2.655 -0.010 -0.007 0.054 0.173 0.136 -0.277 0.009
H16 2.747 -0.518 0.593 0.050 0.036 -0.029 -1.858 -0.042 -0.198 0.044
H17 1.948 0.330 -1.241 0.008 -0.003 0.113 0.852 0.828 -1.975 0.109
H18 -0.937 -1.371 -0.064 0.044 0.028 -0.035 -1.385 1.278 -0.439 0.005
H19 -1.648 0.280 0.181 0.010 0.055 -0.040 -0.682 0.541 0.729 0.003
H20 -2.054 -0.614 -1.267 -0.043 0.048 -0.001 -1.297 -0.324 -1.013 -0.021
H21 0.542 1.173 -2.804 -0.051 -0.003 -0.001 0.843 -0.078 -0.280 0.021
H22 -1.084 0.634 -2.862 0.004 -0.012 0.046 -1.204 -0.159 -1.154 0.028
H23 -1.632 2.348 -1.163 0.088 0.081 -0.024 -4.028 -0.534 2.129 0.224
H24 -0.947 3.027 -2.458 0.062 -0.030 0.069 -0.855 3.399 -4.232 0.223
H25 0.454 2.433 -0.022 0.033 -0.023 0.022 -0.463 0.394 -0.679 0.020
H26 1.091 3.308 -1.301 0.074 0.033 0.006 -2.584 -0.578 1.436 0.101

Sum of the work: 1.881 eV. Energy above the relaxed shape: 1.845 eV

CS(=O)(=O)C1=C[C@@H](F)C1:

atom x y z dx dy dz Fx Fy Fz work
C1 0.463 2.245 0.828 0.000 0.000 0.000 4.367 1.071 -4.331 0.000
S2 1.333 0.748 0.504 0.000 0.000 0.000 0.074 0.046 -0.147 0.000
O3 2.270 0.983 -0.552 0.000 0.000 0.000 -0.007 -0.029 0.018 0.000
O4 1.778 0.195 1.747 0.000 0.000 0.000 -0.003 -0.009 0.048 0.000
C5 0.088 -0.306 -0.121 0.000 0.000 0.000 0.014 0.003 0.007 0.000
C6 -1.237 -0.199 -0.294 0.000 0.000 0.000 -0.013 -0.013 -0.016 0.000
C7 -1.358 -1.650 -0.689 0.000 0.000 0.000 0.004 0.009 0.011 0.000
F8 -1.877 -1.888 -1.940 0.000 0.000 0.000 0.008 -0.001 0.006 0.000
C9 0.191 -1.743 -0.592 0.000 0.000 0.000 -0.019 0.004 -0.014 0.000
H10 1.211 2.938 1.207 0.000 0.000 0.000 0.058 0.003 -0.074 0.000
H11 0.038 2.620 -0.099 0.000 0.000 0.000 0.084 0.006 -0.034 0.000
H12 -0.208 2.086 1.490 0.091 0.022 -0.091 -4.570 -1.094 4.513 0.425
H13 -1.961 0.588 -0.154 0.000 0.000 0.000 -0.008 0.011 0.002 0.000
H14 -1.893 -2.278 0.022 0.000 0.000 0.000 -0.004 -0.002 -0.003 0.000
H15 0.660 -1.857 -1.566 0.000 0.000 0.000 0.004 0.005 0.007 0.000
H16 0.593 -2.459 0.119 0.000 0.000 0.000 0.012 -0.009 0.006 0.000

Sum of the work: 0.425 eV. Energy above the relaxed shape: 0.373 eV